**Electron affinities of radicals, calculated (gas phase, 298.15 K, from a machine-learned potential, ±1.9 kJ/mol)**

radical	anion	electron affinity (kJ/mol)
[CH2]C(=O)c1cc(S)no1	[CH2-]C(=O)c1cc(S)no1	243.3
CC(=O)c1cc([S])no1	CC(=O)c1cc([S-])no1	294.6
Cc1ncc([NH])cn1	Cc1ncc([NH-])cn1	195.2
C[C](O)C(=O)OCN	C[C-](O)C(=O)OCN	116.5
CC([O])C(=O)OCN	CC([O-])C(=O)OCN	226.2
C[SiH2][N]C(C)=O	C[SiH2][N-]C(C)=O	295.6
[CH2]C(=O)N[SiH2]C	[CH2-]C(=O)N[SiH2]C	164.1
[C]#CN1CCN(C)CC1	[C-]#CN1CCN(C)CC1	192.0